Heats of reaction, computed (gas phase, 298.15 K, ±0.8 kcal/mol):

reaction: type; reaction enthalpy (kcal/mol); ΔG (kcal/mol)
- Cc1cnc(F)[nH]1 + ClCl (chlorine) = Fc1ncc(CCl)[nH]1 + Cl (hydrogen chloride): chlorination of a saturated carbon; -26.7; -26.4
- Cc1cnc(F)[nH]1 + O[N+](=O)[O-] (nitric acid) = Cc1[nH]c(F)nc1[N+](=O)[O-] + O (water): nitration of the aromatic ring with nitric acid; -27.9; -26.7
- NCc1ccc2nc(Cl)[nH]c2c1 + ClCl (chlorine) = NCc1ccc2nc(Cl)[nH]c2c1Cl + Cl (hydrogen chloride): chlorination of the aromatic ring; -29.8; -29.0
- NCc1ccc2nc(Cl)[nH]c2c1 + ClCl (chlorine) = NCc1cc(Cl)c2nc(Cl)[nH]c2c1 + Cl (hydrogen chloride): chlorination of the aromatic ring; -28.1; -27.6
- NCc1ccc2nc(Cl)[nH]c2c1 + O[N+](=O)[O-] (nitric acid) = NCc1cc([N+](=O)[O-])c2nc(Cl)[nH]c2c1 + O (water): nitration of the aromatic ring with nitric acid; -25.6; -24.2
- NCc1ccc2nc(Cl)[nH]c2c1 + C (methane) = CN (methylamine) + Cc1ccc2nc(Cl)[nH]c2c1: exchange of groups with methane; 4.5; 2.1
- CS(=O)C(N)(O)Cc1ccncc1 + ClCl (chlorine) = CS(=O)C(N)(O)Cc1ccncc1Cl + Cl (hydrogen chloride): chlorination of the aromatic ring; -28.6; -27.6
- CS(=O)C(N)(O)Cc1ccncc1 + ClCl (chlorine) = CS(=O)C(N)(O)C(Cl)c1ccncc1 + Cl (hydrogen chloride): chlorination of a saturated carbon; -25.9; -24.9
- CS(=O)C(N)(O)Cc1ccncc1 + ClCl (chlorine) = CS(=O)C(N)(O)Cc1ccnc(Cl)c1 + Cl (hydrogen chloride): chlorination of the aromatic ring; -30.6; -29.9
- CS(=O)C(N)(O)Cc1ccncc1 + C (methane) = CCc1ccncc1 + CS(=O)C(N)O: exchange of groups with methane; 8.6; 5.3
- C=CCSc1nnsn1 + O (water) = CC(O)CSc1nnsn1: addition of water to the C=C bond; -14.2; -3.0
- C=CCSc1nnsn1 + Br (hydrogen bromide) = CC(Br)CSc1nnsn1: addition of hydrogen bromide to the C=C bond; -19.8; -9.0
- C=CCSc1nnsn1 + Br (hydrogen bromide) = BrCCCSc1nnsn1: addition of hydrogen bromide to the C=C bond; -17.8; -6.7
- C=CCSc1nnsn1 + Cl (hydrogen chloride) = ClCCCSc1nnsn1: addition of hydrogen chloride to the C=C bond; -15.9; -5.1
- N#CCS(=O)(=O)NCS + ClCl (chlorine) = N#CC(Cl)S(=O)(=O)NCS + Cl (hydrogen chloride): chlorination of a saturated carbon; -19.4; -19.1
- N#CCS(=O)(=O)NCS + O (water) = NC(=O)CS(=O)(=O)NCS: addition of water to the C≡N bond; -21.9; -10.1
- N#CCS(=O)(=O)NCS + C (methane) = CC#N (acetonitrile) + CS(=O)(=O)NCS: exchange of groups with methane; -3.7; -5.0
- N#CCS(=O)(=O)NCS + ClCl (chlorine) = N#CCS(=O)(=O)NC(S)Cl + Cl (hydrogen chloride): chlorination of a saturated carbon; -26.8; -26.0
- C=CC=C(C(=O)C#N)c1ccc(N)cc1 + NO (hydroxylamine) = C=CC=C(C(C#N)=NO)c1ccc(N)cc1 + O (water): oxime formation; -13.8; -12.0
- C=CC=C(C(=O)C#N)c1ccc(N)cc1 + C#N (hydrogen cyanide) = C=CC=C(c1ccc(N)cc1)C(O)(C#N)C#N: addition of hydrogen cyanide to the carbonyl group; -4.6; 7.0
- C=CC=C(C(=O)C#N)c1ccc(N)cc1 + [H][H] (hydrogen) = CCC=C(C(=O)C#N)c1ccc(N)cc1: hydrogenation of the C=C bond; -27.1; -18.5
- C=CC=C(C(=O)C#N)c1ccc(N)cc1 + O (water) = C=CC=C(c1ccc(N)cc1)C(O)(O)C#N: hydration of the carbonyl group; -2.8; 9.1
- C=Cc1cccc(C(=O)CS(C)(=O)=O)c1 + ClCl (chlorine) = C=Cc1cccc(C(=O)CS(C)(=O)=O)c1Cl + Cl (hydrogen chloride): chlorination of the aromatic ring; -24.2; -23.6
- C=Cc1cccc(C(=O)CS(C)(=O)=O)c1 + [H][H] (hydrogen) = C=Cc1cccc(C(O)CS(C)(=O)=O)c1: hydrogenation of the C=O bond; -15.1; -6.5
- C=Cc1cccc(C(=O)CS(C)(=O)=O)c1 + O[N+](=O)[O-] (nitric acid) = C=Cc1ccc([N+](=O)[O-])c(C(=O)CS(C)(=O)=O)c1 + O (water): nitration of the aromatic ring with nitric acid; -25.7; -24.1
- C=Cc1cccc(C(=O)CS(C)(=O)=O)c1 + O (water) = CC(O)c1cccc(C(=O)CS(C)(=O)=O)c1: addition of water to the C=C bond; -9.8; 1.5
- C#Cc1ccc2ccc(C=O)nc2c1 + [H][H] (hydrogen) = C=Cc1ccc2ccc(C=O)nc2c1: hydrogenation of the C#C bond to C=C; -41.8; -32.9
- C#Cc1ccc2ccc(C=O)nc2c1 + CN (methylamine) = C#Cc1ccc2ccc(C=NC)nc2c1 + O (water): imine formation with methylamine; -6.7; -5.4
- C#Cc1ccc2ccc(C=O)nc2c1 + O (water) = C#Cc1ccc2ccc(C(O)O)nc2c1: hydration of the carbonyl group; -6.3; 5.1
- C#Cc1ccc2ccc(C=O)nc2c1 + NO (hydroxylamine) = C#Cc1ccc2ccc(C=NO)nc2c1 + O (water): oxime formation; -13.9; -12.5